Bond lengths and angles, computed (gas phase, atoms numbered as in the SMILES, hydrogens last):

NCc1cc2nn[nH]c2nc1C=O

bond: length (Å)
- N1-C2: 1.456
- C2-C3: 1.515
- C3:C4: 1.387
- C4:C5: 1.393
- C5:N6: 1.375
- N6:N7: 1.294
- N7:N8: 1.351
- N8:C9: 1.357
- C9:N10: 1.326
- N10:C11: 1.337
- C11-C12: 1.491
- C12=O13: 1.209
- C11:C3: 1.425
- C9:C5: 1.395

angle: value (degrees)
- N1-C2-C3: 115.7
- C2-C3-C4: 118.8
- C2-C3-C11: 122.9
- C4-C3-C11: 118.3
- C3-C4-C5: 117.5
- C4-C5-N6: 132.9
- C4-C5-C9: 118.3
- N6-C5-C9: 108.8
- C5-N6-N7: 107.8
- N6-N7-N8: 109.4
- N7-N8-C9: 110.3
- N8-C9-N10: 129.4
- N8-C9-C5: 103.7
- N10-C9-C5: 126.8

NCc1ccc(B(O)OCc2ccnc3cnccc23)nn1

bond: length (Å)
- N1-C2: 1.457
- C2-C3: 1.510
- C3:C4: 1.396
- C4:C5: 1.377
- C5:C6: 1.397
- C6-B7: 1.572
- B7-O8: 1.355
- B7-O9: 1.358
- O9-C10: 1.430
- C10-C11: 1.501
- C11:C12: 1.369
- C12:C13: 1.416
- C13:N14: 1.312
- N14:C15: 1.362
- C15:C16: 1.419
- C16:N17: 1.311
- N17:C18: 1.361
- C18:C19: 1.370
- C19:C20: 1.414
- C6:N21: 1.343
- N21:N22: 1.325
- N22:C3: 1.336
- C20:C11: 1.423
- C20:C15: 1.410

angle: value (degrees)
- N1-C2-C3: 114.6
- C2-C3-C4: 122.8
- C2-C3-N22: 114.8
- C4-C3-N22: 122.4
- C3-C4-C5: 117.7
- C4-C5-C6: 117.7
- C5-C6-B7: 125.3
- C5-C6-N21: 121.6
- B7-C6-N21: 113.1
- C6-B7-O8: 119.2
- C6-B7-O9: 118.9
- O8-B7-O9: 121.8
- B7-O9-C10: 118.7
- O9-C10-C11: 110.5

NCc1ccc(C(=O)N/C=C/c2nccn2C(=O)O)c(Cl)c1

bond: length (Å)
- N1-C2: 1.480
- C2-C3: 1.504
- C3:C4: 1.394
- C4:C5: 1.387
- C5:C6: 1.394
- C6-C7: 1.496
- C7=O8: 1.216
- C7-N9: 1.371
- N9-C10: 1.397
- C10=C11: 1.340
- C11-C12: 1.455
- C12:N13: 1.311
- N13:C14: 1.379
- C14:C15: 1.356
- C15:N16: 1.388
- N16-C17: 1.408
- C17=O18: 1.203
- C17-O19: 1.317
- C6:C20: 1.391
- C20-Cl21: 1.727
- C20:C22: 1.389
- C22:C3: 1.390
- N16:C12: 1.395

angle: value (degrees)
- N1-C2-C3: 109.0
- C2-C3-C4: 120.4
- C2-C3-C22: 120.2
- C4-C3-C22: 119.2
- C3-C4-C5: 120.3
- C4-C5-C6: 120.7
- C5-C6-C7: 118.2
- C5-C6-C20: 118.6
- C7-C6-C20: 123.2
- C6-C7-O8: 120.9
- C6-C7-N9: 118.3
- O8-C7-N9: 120.8
- C7-N9-C10: 131.9
- N9-C10-C11: 127.5

NCc1ccc(C(=O)N/C=C\c2nccn2C(=O)O)c(Cl)c1

bond: length (Å)
- N1-C2: 1.459
- C2-C3: 1.508
- C3:C4: 1.394
- C4:C5: 1.385
- C5:C6: 1.396
- C6-C7: 1.498
- C7=O8: 1.216
- C7-N9: 1.371
- N9-C10: 1.374
- C10=C11: 1.350
- C11-C12: 1.443
- C12:N13: 1.316
- N13:C14: 1.380
- C14:C15: 1.353
- C15:N16: 1.396
- N16-C17: 1.390
- C17=O18: 1.199
- C17-O19: 1.343
- C6:C20: 1.396
- C20-Cl21: 1.735
- C20:C22: 1.390
- C22:C3: 1.391
- N16:C12: 1.395

angle: value (degrees)
- N1-C2-C3: 111.4
- C2-C3-C4: 120.5
- C2-C3-C22: 120.6
- C4-C3-C22: 118.9
- C3-C4-C5: 120.4
- C4-C5-C6: 121.3
- C5-C6-C7: 115.8
- C5-C6-C20: 117.7
- C7-C6-C20: 126.5
- C6-C7-O8: 121.1
- C6-C7-N9: 116.0
- O8-C7-N9: 122.8
- C7-N9-C10: 121.7
- N9-C10-C11: 124.5

NCc1ccc(C(=O)Nc2nc3c([nH]2)CNCC3)c(C(N)N)c1

bond: length (Å)
- N1-C2: 1.462
- C2-C3: 1.507
- C3:C4: 1.390
- C4:C5: 1.388
- C5:C6: 1.393
- C6-C7: 1.500
- C7=O8: 1.229
- C7-N9: 1.355
- N9-C10: 1.386
- C10:N11: 1.312
- N11:C12: 1.383
- C12:C13: 1.362
- C13:N14: 1.380
- C13-C15: 1.493
- C15-N16: 1.464
- N16-C17: 1.465
- C17-C18: 1.535
- C6:C19: 1.408
- C19-C20: 1.520
- C20-N21: 1.461
- C20-N22: 1.458
- C19:C23: 1.392
- C23:C3: 1.395
- N14:C10: 1.355
- C18-C12: 1.489

angle: value (degrees)
- N1-C2-C3: 111.0
- C2-C3-C4: 120.9
- C2-C3-C23: 120.2
- C4-C3-C23: 118.9
- C3-C4-C5: 120.2
- C4-C5-C6: 121.0
- C5-C6-C7: 114.7
- C5-C6-C19: 119.3
- C7-C6-C19: 126.0
- C6-C7-O8: 120.8
- C6-C7-N9: 116.3
- O8-C7-N9: 122.9
- C7-N9-C10: 124.5
- N9-C10-N11: 123.2

NCc1ccc([C@H](CBr)COC(F)(F)F)cc1[N+](=O)[O-]

bond: length (Å)
- N1-C2: 1.461
- C2-C3: 1.507
- C3:C4: 1.395
- C4:C5: 1.387
- C5:C6: 1.396
- C6-C7: 1.513
- C7-C8: 1.523
- C8-Br9: 1.945
- C7-C10: 1.520
- C10-O11: 1.437
- O11-C12: 1.339
- C12-F13: 1.338
- C12-F14: 1.336
- C12-F15: 1.319
- C6:C16: 1.391
- C16:C17: 1.388
- C17-N18: 1.468
- N18=O19: 1.221
- N18-O20: 1.225
- C17:C3: 1.393

angle: value (degrees)
- N1-C2-C3: 110.0
- C2-C3-C4: 119.3
- C2-C3-C17: 124.9
- C4-C3-C17: 115.8
- C3-C4-C5: 121.8
- C4-C5-C6: 121.1
- C5-C6-C7: 120.1
- C5-C6-C16: 118.2
- C7-C6-C16: 121.8
- C6-C7-C8: 110.2
- C6-C7-C10: 112.2
- C8-C7-C10: 112.6
- C7-C8-Br9: 111.7
- C7-C10-O11: 107.6